Computed conformers (isolated molecules, atoms numbered as in the SMILES, hydrogens last, ±0.4 kJ/mol)

CON1CC[C@H]([N+](=O)[O-])CC1=O

| conformer | shape | energy above the lowest (kJ/mol) |
| --- | --- | --- |
| 1 | C1-O2-N3-C4 -130°; C5-C6-N7-O8 -97° | 0.00 |
| 2 | C1-O2-N3-C4 128°; C5-C6-N7-O8 116° | 0.83 |
| 3 | C1-O2-N3-C4 93°; C5-C6-N7-O8 -100° | 1.27 |
| 4 | C1-O2-N3-C4 -114°; C5-C6-N7-O8 -57° | 6.10 |
| 5 | C1-O2-N3-C4 129°; C5-C6-N7-O8 127° | 13.62 |

CON1CC[C@H](c2ccccc2)CC1=O

| conformer | shape | energy above the lowest (kJ/mol) |
| --- | --- | --- |
| 1 | C1-O2-N3-C4 126°; C5-C6-C7-C8 120° | 0.00 |
| 2 | C1-O2-N3-C4 -97°; C5-C6-C7-C8 122° | 4.82 |
| 3 | C1-O2-N3-C4 -133°; C5-C6-C7-C8 -79° | 16.71 |

CS(=O)(=O)[C@H]1CCN(C#N)C(=O)C1

| conformer | shape | energy above the lowest (kJ/mol) |
| --- | --- | --- |
| 1 | C1-S2-C5-C6 177° | 0.00 |
| 2 | C1-S2-C5-C6 164° | 1.54 |
| 3 | C1-S2-C5-C6 68° | 3.67 |
| 4 | C1-S2-C5-C6 178° | 3.95 |
| 5 | C1-S2-C5-C6 -60° | 5.44 |